## Enthalpies of homolysis (calculated, isolated molecules, 298.15 K, some bonds left out, ±3 kJ/mol)

### COC(=O)CSCc1ccccc1

bond	radicals formed	enthalpy of homolysis (kJ/mol)
C-O	C[O] (methoxy radical) + O=[C]CSCc1ccccc1	417.8
C-C	CO[C]=O + [CH2]SCc1ccccc1	363.6
C-S	[CH2]C(=O)OC + [S]Cc1ccccc1	300.2
C-S	COC(=O)C[S] + [CH2]c1ccccc1 (benzyl radical)	272.8
C-C	[CH2]SCC(=O)OC + [c]1ccccc1 (phenyl radical)	410.5
C-H	[CH2]OC(=O)CSCc1ccccc1 + [H] (hydrogen atom)	416.5
C-H	COC(=O)[CH]SCc1ccccc1 + [H] (hydrogen atom)	366.3
C-H	COC(=O)CS[CH]c1ccccc1 + [H] (hydrogen atom)	362.1
C-H	COC(=O)CSCc1[c]cccc1 + [H] (hydrogen atom)	472.6
C-H	COC(=O)CSCc1c[c]ccc1 + [H] (hydrogen atom)	471.1
C-H	COC(=O)CSCc1cc[c]cc1 + [H] (hydrogen atom)	472.1

### CC(=O)Nc1cc(C(C)(C)C)nc(C(F)(F)F)c1

bond	radicals formed	enthalpy of homolysis (kJ/mol)
C-C	[CH3] (methyl radical) + CC(C)(C)c1cc(N[C]=O)cc(C(F)(F)F)n1	372.1
C-N	C[C]=O (acetyl radical) + CC(C)(C)c1cc([NH])cc(C(F)(F)F)n1	366.0
C-N	CC([NH])=O + CC(C)(C)c1c[c]cc(C(F)(F)F)n1	465.0
C-C	CC(=O)Nc1c[c]nc(C(F)(F)F)c1 + C[C](C)C (tert-butyl radical)	410.5
C-C	C[C](C)c1cc(NC(C)=O)cc(C(F)(F)F)n1 + [CH3] (methyl radical)	321.4
C-C	CC(=O)Nc1c[c]nc(C(C)(C)C)c1 + F[C](F)F	437.9
C-F	CC(=O)Nc1cc([C](F)F)nc(C(C)(C)C)c1 + [F] (fluorine atom)	502.3
C-H	[CH2]C(=O)Nc1cc(C(C)(C)C)nc(C(F)(F)F)c1 + [H] (hydrogen atom)	410.0
N-H	CC(=O)[N]c1cc(C(C)(C)C)nc(C(F)(F)F)c1 + [H] (hydrogen atom)	424.8
C-H	CC(=O)Nc1[c]c(C(C)(C)C)nc(C(F)(F)F)c1 + [H] (hydrogen atom)	471.3
C-H	[CH2]C(C)(C)c1cc(NC(C)=O)cc(C(F)(F)F)n1 + [H] (hydrogen atom)	429.5
C-H	CC(=O)Nc1[c]c(C(F)(F)F)nc(C(C)(C)C)c1 + [H] (hydrogen atom)	480.9